# Deprotonation enthalpies (computed, isolated molecules, 298.15 K, from a machine-learned potential, ±0.02 eV)

## CC(=O)CC(=O)OCOC(C)=O

ion formed: atom; deprotonation enthalpy (eV)
CC(=O)[CH-]C(=O)OCOC(C)=O: C; 14.565
[CH2-]C(=O)CC(=O)OCOC(C)=O: C; 15.560
[CH2-]C(=O)OCOC(=O)CC(C)=O: C; 15.570

## CC(=O)CC(=O)OCS

CC(=O)CC(=O)OC[S-]: S; 14.680
CC(=O)[CH-]C(=O)OCS: C; 14.742
[CH2-]C(=O)CC(=O)OCS: C; 15.610

## CC(=O)CC(=O)OCS(C)(=O)=O

CC(=O)[CH-]C(=O)OCS(C)(=O)=O: C; 14.253
[CH2-]C(=O)CC(=O)OCS(C)(=O)=O: C; 15.086
[CH2-]S(=O)(=O)COC(=O)CC(C)=O: C; 15.400
CC(=O)CC(=O)O[CH-]S(C)(=O)=O: C; 15.499

## CC(=O)CC(=O)OC[N+](=O)[O-]

CC(=O)[CH-]C(=O)OC[N+](=O)[O-]: C; 14.294
CC(=O)CC(=O)O[CH-][N+](=O)[O-]: C; 14.858
[CH2-]C(=O)CC(=O)OC[N+](=O)[O-]: C; 15.152

## CC(=O)CCOC(=O)CCCl

CC(=O)[CH-]COC(=O)CCCl: C; 15.362
[CH2-]C(=O)CCOC(=O)CCCl: C; 15.465

## CC(=O)CCOC(=O)CCF

CC(=O)[CH-]COC(=O)CCF: C; 15.335
CC(=O)CCOC(=O)[CH-]CF: C; 15.357
[CH2-]C(=O)CCOC(=O)CCF: C; 15.628

## CC(=O)COC(=O)CB(O)O

CC(=O)COC(=O)[CH-]B(O)O: C; 14.911
CC(=O)[CH-]OC(=O)CB(O)O: C; 15.008
[CH2-]C(=O)COC(=O)CB(O)O: C; 15.012
CC(=O)COC(=O)CB([O-])O: O; 15.162

## CC(=O)COC(=O)CBr

CC(=O)COC(=O)[CH-]Br: C; 15.232
[CH2-]C(=O)COC(=O)CBr: C; 15.366
CC(=O)[CH-]OC(=O)CBr: C; 15.408

## CC(=O)COC(=O)CC(=O)N=[N+]=[N-]

CC(=O)COC(=O)[CH-]C(=O)N=[N+]=[N-]: C; 14.244
CC(=O)[CH-]OC(=O)CC(=O)N=[N+]=[N-]: C; 15.351
[CH2-]C(=O)COC(=O)CC(=O)N=[N+]=[N-]: C; 15.361

## CC(=O)COC(=O)CC(C)(C)C

[CH2-]C(=O)COC(=O)CC(C)(C)C: C; 15.537
CC(=O)[CH-]OC(=O)CC(C)(C)C: C; 15.587
CC(=O)COC(=O)[CH-]C(C)(C)C: C; 15.615

## CC(=O)COC(=O)CC(F)(F)F

CC(=O)COC(=O)[CH-]C(F)(F)F: C; 14.868
CC(=O)[CH-]OC(=O)CC(F)(F)F: C; 15.367
[CH2-]C(=O)COC(=O)CC(F)(F)F: C; 15.406

## CC(=O)COC(=O)CC(N)=O

CC(=O)COC(=O)[CH-]C(N)=O: C; 14.843
[CH2-]C(=O)COC(=O)CC(N)=O: C; 14.963
CC(=O)[CH-]OC(=O)CC(N)=O: C; 14.969
CC(=O)COC(=O)CC([NH-])=O: N; 15.155